Electron affinities of radicals, computed (gas phase, 298.15 K, from a machine-learned potential, ±2 kJ/mol)

radical: anion; electron affinity (kJ/mol)
COc1nc([S])no1: COc1nc([S-])no1; 284.9
CCC1=C[N]C(C(=O)O)=N1: CCc1c[n-]c(C(=O)O)n1; 330.7
CCc1c[nH]c(C([O])=O)n1: CCc1c[nH]c(C(=O)[O-])n1; 371.5